Bonds broken and formed, computed (isolated molecules, 298.15 K, bond dissociation enthalpies in kJ/mol, from a machine-learned potential, ±2 kJ/mol)

CC(=O)OCP(=O)(O)O + C (methane) -> COCP(=O)(O)O + CC=O (acetaldehyde): ΔH 140 kJ/mol
  broken: O-C in CC(=O)OCP(=O)(O)O 422, C-H in C (methane) 438
  formed: O-C in COCP(=O)(O)O 347, C-H in CC=O (acetaldehyde) 373

CN(C)CP(=O)(O)O + OO (hydrogen peroxide) -> CN(C)CO + O=P(O)(O)O (phosphoric acid): ΔH -337 kJ/mol
  broken: C-P in CN(C)CP(=O)(O)O 346, O-O in OO (hydrogen peroxide) 210
  formed: C-O in CN(C)CO 377, P-O in O=P(O)(O)O (phosphoric acid) 516

CP(C)CP(=O)(O)O + O (water) -> O=P(O)(O)CO + CPC: ΔH 98 kJ/mol
  broken: C-P in CP(C)CP(=O)(O)O 317, O-H in O (water) 496
  formed: C-O in O=P(O)(O)CO 380, P-H in CPC 335